Distorted molecules, computed forces (eV/Å, ±0.009) and positions (Å). Atoms in the order of the SMILES, hydrogens last

# C[C@H](CF)OC(=O)CC(F)F

Energy above the relaxed shape: 1.328 eV

atom Fx Fy Fz x y z
C1 1.546 0.100 3.967 2.003 -0.734 -0.937
C2 -1.936 3.281 -3.446 1.566 0.370 -0.021
C3 1.613 -3.438 -0.647 2.481 0.704 1.052
F4 -1.216 3.158 2.075 2.151 1.755 1.716
O5 0.284 -0.621 1.216 0.292 0.086 0.543
C6 -1.085 -1.537 2.952 -0.784 0.320 -0.181
O7 0.838 1.747 -4.412 -0.858 0.692 -1.276
C8 -2.387 -1.384 1.919 -2.041 0.010 0.537
C9 0.173 -2.766 3.989 -3.197 -0.360 -0.422
F10 1.988 0.610 -1.029 -4.421 -0.513 0.325
F11 -0.234 0.006 -0.608 -2.914 -1.607 -0.862
H12 1.696 0.320 -0.723 2.890 -0.467 -1.409
H13 0.177 -0.035 -0.210 2.134 -1.635 -0.331
H14 -3.113 -0.738 -2.995 1.320 -0.905 -1.631
H15 0.878 -1.957 0.880 1.338 1.367 -0.635
H16 0.792 0.237 -0.660 3.478 0.803 0.685
H17 -0.040 -0.291 0.911 2.521 -0.182 1.666
H18 0.089 1.613 -1.162 -1.976 -0.873 1.284
H19 0.513 -0.060 0.213 -2.431 0.888 1.065
H20 -0.575 1.755 -2.226 -3.372 0.278 -1.191

# CN(/C=C\F)C[Si](C)(C)C

Energy above the relaxed shape: 2.340 eV

atom Fx Fy Fz x y z
C1 2.323 4.611 0.898 1.758 -0.623 1.851
N2 1.481 0.529 2.283 1.238 0.264 0.801
C3 -1.239 -1.414 -2.621 1.824 1.534 0.798
C4 0.539 0.217 1.611 1.848 2.399 -0.216
F5 -0.729 -0.222 -1.666 1.316 2.190 -1.393
C6 -2.632 -3.831 0.798 0.909 -0.430 -0.391
Si7 2.900 2.894 -4.281 -1.095 -0.535 -0.462
C8 -3.905 4.507 0.744 -1.677 -1.411 0.916
C9 2.016 0.035 1.820 -1.512 -1.395 -2.146
C10 7.139 -2.259 -2.985 -1.721 1.345 -0.550
H11 0.056 -0.761 -1.520 1.839 -0.033 2.839
H12 0.156 -0.077 -0.209 2.727 -1.062 1.628
H13 -2.989 -3.519 0.696 1.072 -1.308 2.026
H14 0.839 0.489 2.005 2.284 1.858 1.656
H15 0.282 0.616 -0.063 2.251 3.371 -0.080
H16 0.929 0.979 -1.927 1.308 -0.022 -1.245
H17 -0.440 2.277 0.060 1.274 -1.567 -0.355
H18 0.535 0.367 1.333 -1.441 -0.861 1.782
H19 0.212 -0.227 0.098 -2.778 -1.347 0.853
H20 1.800 -6.170 0.441 -1.427 -2.334 0.933
H21 -2.419 -0.218 -0.460 -2.537 -1.364 -2.234
H22 -0.171 -0.093 -0.032 -1.159 -2.426 -2.108
H23 0.317 0.461 -0.302 -1.072 -0.936 -3.008
H24 -0.709 -0.484 1.803 -1.338 1.739 -1.570
H25 -6.899 0.143 0.204 -2.670 1.280 -0.519
H26 0.609 1.153 1.272 -1.288 1.851 0.249

# C=CO[C@H](/C=C\C(=O)O)c1ccc(F)cc1

Energy above the relaxed shape: 0.539 eV

atom Fx Fy Fz x y z
C1 -1.375 1.707 -0.543 2.067 -1.509 1.713
C2 1.138 -0.762 0.862 1.294 -2.375 1.050
O3 -1.281 0.873 -0.839 0.165 -2.175 0.381
C4 -0.548 0.011 0.344 -0.330 -0.823 0.379
C5 3.052 -3.052 -2.070 -1.770 -0.901 -0.101
C6 -0.870 2.806 3.094 -2.843 -0.319 0.292
C7 1.324 1.735 1.142 -2.853 0.660 1.421
O8 -1.199 -1.182 -0.981 -1.875 1.201 1.951
O9 -0.346 -1.934 -1.879 -4.093 1.024 1.825
C10 -0.702 -0.776 1.426 0.455 0.082 -0.550
C11 1.137 1.811 -0.952 0.995 -0.444 -1.688
C12 -0.702 -1.036 0.512 1.718 0.429 -2.535
C13 0.577 -0.222 -1.658 1.835 1.755 -2.183
F14 -0.366 -0.343 0.626 2.503 2.581 -3.043
C15 0.156 1.052 0.710 1.265 2.260 -1.058
C16 -0.102 0.433 -0.427 0.597 1.410 -0.199
H17 0.579 -1.415 0.085 1.809 -0.412 1.732
H18 0.614 -0.175 0.294 2.897 -1.873 2.259
H19 0.082 0.154 -0.006 1.527 -3.437 1.041
H20 -0.047 0.034 -0.085 -0.287 -0.442 1.400
H21 0.148 0.696 0.592 -1.876 -1.640 -0.931
H22 -1.853 -0.603 -1.097 -3.772 -0.436 -0.128
H23 0.489 1.116 1.167 -4.034 1.690 2.476
H24 -0.124 -0.915 -0.321 0.923 -1.475 -1.893
H25 0.401 0.056 -0.411 2.107 0.044 -3.450
H26 -0.081 -0.036 0.125 1.388 3.316 -0.857
H27 -0.100 -0.033 0.289 0.137 1.802 0.687

# CP(C)/C=C/C(=O)OCOc1ccccc1

Energy above the relaxed shape: 2.312 eV

atom Fx Fy Fz x y z
C1 1.674 -3.333 0.932 3.164 -2.805 -0.750
P2 1.745 -3.675 -0.575 2.418 -3.367 0.819
C3 -1.277 3.346 -4.730 3.892 -3.469 1.970
C4 -3.289 6.261 1.131 1.724 -2.010 1.448
C5 1.587 -2.384 0.226 1.284 -0.864 0.773
C6 1.449 0.679 -8.342 0.587 0.205 1.467
O7 -2.343 0.024 9.071 0.235 0.321 2.517
O8 0.622 -0.510 -0.867 0.299 1.227 0.534
C9 0.573 3.489 -0.025 -0.496 2.268 0.969
O10 -0.810 -0.610 1.181 -1.852 2.020 0.888
C11 2.497 -0.234 -1.041 -2.517 2.002 -0.300
C12 1.337 0.700 1.029 -1.813 1.977 -1.533
C13 -2.990 0.102 -0.243 -2.457 2.034 -2.725
C14 0.288 -0.216 -0.041 -3.886 2.021 -2.694
C15 1.594 -0.004 -0.342 -4.555 1.946 -1.472
C16 -0.713 -0.169 1.729 -3.869 1.943 -0.273
H17 -1.422 0.113 -1.550 2.451 -2.572 -1.461
H18 1.485 2.354 0.439 3.740 -1.982 -0.560
H19 -1.474 1.092 0.292 3.909 -3.616 -1.097
H20 2.523 -3.307 -1.280 4.494 -4.196 1.668
H21 -1.923 -0.985 5.607 3.664 -3.576 2.900
H22 0.490 0.915 -0.301 4.439 -2.557 1.925
H23 0.467 -0.773 -0.444 1.407 -1.900 2.506
H24 -0.202 0.083 0.094 1.514 -0.718 -0.276
H25 -0.625 -0.845 -1.513 -0.243 2.593 2.042
H26 0.289 -1.980 1.070 -0.322 3.220 0.292
H27 -0.336 -0.242 0.394 -0.724 2.046 -1.573
H28 0.384 -0.121 -0.224 -1.963 2.126 -3.668
H29 0.288 0.071 0.119 -4.481 2.014 -3.605
H30 -2.083 -0.031 -0.433 -5.577 1.848 -1.371
H31 0.199 0.193 -1.364 -4.334 1.860 0.747

# CS(=O)(=O)OCCF

Energy above the relaxed shape: 0.253 eV

atom Fx Fy Fz x y z
C1 0.021 -0.010 -0.033 0.157 -0.586 -1.927
S2 0.015 0.029 -0.002 -0.176 1.002 -1.256
O3 -0.005 -0.006 -0.012 0.571 1.968 -1.977
O4 0.002 0.002 0.018 -1.583 1.141 -1.076
O5 -0.069 0.122 -0.110 0.519 0.922 0.170
C6 1.015 -0.344 0.334 -0.249 0.542 1.325
C7 -6.147 -0.261 -0.330 0.389 -0.723 1.911
F8 0.690 0.380 0.349 0.029 -1.788 1.050
H9 -0.008 -0.007 0.021 -0.320 -1.339 -1.310
H10 -0.002 0.003 0.011 -0.253 -0.587 -2.933
H11 -0.005 0.003 0.000 1.233 -0.725 -1.954
H12 0.060 -0.262 0.095 -1.296 0.434 1.054
H13 -0.024 0.080 -0.029 -0.147 1.349 2.049
H14 0.883 0.177 -0.585 -0.169 -0.935 2.861
H15 3.572 0.097 0.273 1.383 -0.670 2.021

# C=C[C@H](CF)OC/C=C\CC(C)=O

Energy above the relaxed shape: 8.773 eV

atom Fx Fy Fz x y z
C1 -0.805 0.274 -3.140 1.211 -0.529 -3.271
C2 -0.143 0.743 0.810 1.903 -0.065 -2.280
C3 -13.684 1.610 -0.718 1.537 0.286 -0.956
C4 5.751 -3.469 0.336 0.929 1.835 -0.678
F5 -0.941 -0.085 0.640 0.282 1.924 0.495
O6 6.807 -3.771 7.871 2.214 -0.183 -0.060
C7 -24.154 10.022 -12.339 1.746 -0.782 1.390
C8 0.076 -1.182 0.393 0.701 -1.799 1.115
C9 0.560 2.686 -0.319 -0.647 -1.784 1.266
C10 5.617 -1.702 -0.659 -1.503 -0.533 1.681
C11 4.375 -8.540 -5.247 -2.211 0.123 0.633
C12 -8.404 10.114 0.499 -2.960 1.110 0.930
O13 -0.107 0.364 0.104 -2.115 -0.338 -0.509
H14 -0.177 -0.420 0.772 1.664 -0.514 -4.283
H15 0.073 -0.333 0.530 0.135 -0.652 -3.282
H16 3.469 0.223 -1.585 2.870 0.237 -2.274
H17 2.666 1.278 -0.881 0.222 -0.325 -0.772
H18 -1.032 1.285 -0.278 1.959 2.235 -0.550
H19 -1.713 1.351 -1.859 0.401 2.000 -1.532
H20 21.315 -6.003 10.447 2.436 -0.961 1.744
H21 1.400 -2.361 -0.846 1.234 0.199 1.872
H22 -0.045 0.066 0.046 1.111 -2.744 0.758
H23 -0.186 -0.673 -0.215 -1.222 -2.637 1.000
H24 -2.752 -0.782 3.073 -2.022 -0.895 2.452
H25 0.017 0.322 0.329 -0.789 0.181 2.078
H26 -0.525 -0.660 0.334 -3.632 0.977 1.759
H27 1.179 -1.507 1.388 -3.577 1.624 0.070
H28 1.363 1.153 0.515 -2.442 1.939 1.318

# O=[N+]([O-])[C@H](F)CO

Energy above the relaxed shape: 0.708 eV

atom Fx Fy Fz x y z
O1 -2.320 -1.188 -0.639 -1.766 -1.018 0.739
N2 4.112 3.903 4.542 -0.941 -0.248 1.045
O3 -0.572 -2.908 -3.404 -0.938 0.652 2.012
C4 -1.700 2.710 -0.171 0.464 -0.491 0.360
F5 -0.015 0.136 0.851 1.462 0.204 0.917
C6 -1.069 -1.985 -0.875 0.253 0.040 -1.017
O7 0.050 0.280 0.103 -0.198 1.347 -1.079
H8 0.415 -1.907 -0.019 0.589 -1.513 0.485
H9 1.043 0.383 -0.514 1.126 -0.196 -1.580
H10 0.042 0.661 0.121 -0.506 -0.631 -1.466
H11 0.013 -0.085 0.005 0.433 1.934 -0.653

# C#CCCOC(=O)/C=C/[N+](=O)[O-]

Energy above the relaxed shape: 0.324 eV

atom Fx Fy Fz x y z
C1 0.233 -0.260 1.390 -0.295 -0.612 4.763
C2 0.281 0.327 0.529 -0.520 -0.603 3.584
C3 0.010 -2.168 -1.352 -0.713 -0.415 2.180
C4 -1.234 1.050 -1.028 0.092 0.703 1.615
O5 -0.320 0.382 0.471 -0.223 0.891 0.206
C6 -0.935 0.610 0.240 0.418 0.103 -0.650
O7 1.509 -1.500 0.461 1.165 -0.758 -0.335
C8 -0.220 0.393 -2.135 0.020 0.418 -2.010
C9 -0.089 0.106 0.673 0.551 -0.247 -3.053
N10 1.748 -1.879 -0.628 0.163 0.055 -4.437
O11 -0.176 0.163 -0.545 -0.671 0.908 -4.621
O12 -1.547 1.757 1.764 0.774 -0.650 -5.316
H13 -0.177 0.092 -0.863 -0.101 -0.699 5.827
H14 -0.445 0.230 -0.137 -1.761 -0.269 1.978
H15 -0.252 1.059 0.595 -0.434 -1.373 1.636
H16 1.474 -0.266 0.351 1.124 0.552 1.688
H17 0.142 0.076 0.344 -0.209 1.657 2.027
H18 0.187 -0.328 0.065 -0.692 1.227 -2.182
H19 -0.187 0.156 -0.194 1.286 -1.038 -2.947